**Computed geometry and vibrations (isolated molecules, Å, at the energy minimum)**

C#Cc1cn(Cc2cccc3nc[nH]c23)cn1, C13H10N4

Harmonic vibrations (cm^-1): 30, 38, 69, 125, 142, 178, 212, 225, 275, 303, 323, 451, 457, 486, 511, 532, 545, 580, 594, 604, 614, 647, 657, 675, 700, 704, 758, 768, 782, 806, 839, 870, 885, 911, 947, 976, 983, 990, 1049, 1062, 1080, 1126, 1173, 1180, 1213, 1229, 1249, 1268, 1294, 1298, 1326, 1372, 1386, 1405, 1430, 1441, 1465, 1491, 1527, 1536, 1539, 1572, 1647, 1663, 2181, 3052, 3101, 3172, 3198, 3215, 3249, 3253, 3278, 3463, 3627
Zero-point energy: 544 kJ/mol
Entropy at 298.15 K (vibrations below 60 cm^-1 counted as 60): 478.6 J/(mol K)
Rotational constants (GHz): 0.889, 0.332, 0.288

27
C13H10N4
C 3.2725 3.6460 1.3858
C 2.3451 3.1892 0.7642
C 1.2498 2.6402 0.0435
C 0.1930 1.9246 0.5533
N -0.5931 1.6065 -0.5213
C -1.7358 0.7096 -0.5215
C -1.3851 -0.6673 -0.0245
C -2.3113 -1.4169 0.6869
C -2.0429 -2.7268 1.1156
C -0.8251 -3.3300 0.8575
C 0.1305 -2.5919 0.1584
N 1.4189 -2.9520 -0.2030
C 1.8876 -1.9031 -0.8204
N 0.9976 -0.8689 -0.9107
C -0.1543 -1.2840 -0.2747
C 0.0139 2.1321 -1.6207
N 1.1275 2.7608 -1.3279
H 4.0918 4.0510 1.9255
H -0.0413 1.6058 1.5527
H -2.0949 0.6709 -1.5510
H -2.5329 1.1311 0.0899
H -3.2728 -0.9749 0.9161
H -2.8032 -3.2637 1.6642
H -0.6038 -4.3339 1.1884
H 2.8781 -1.8213 -1.2357
H 1.1971 0.0436 -1.2842
H -0.4070 2.0235 -2.6065

c1cc(OCc2conn2)c2cscc2c1, C11H8N2O2S

Harmonic vibrations (cm^-1): 23, 38, 59, 101, 158, 179, 202, 232, 270, 294, 377, 453, 459, 520, 536, 583, 604, 609, 622, 650, 664, 692, 733, 737, 781, 798, 814, 844, 860, 862, 888, 914, 971, 983, 1016, 1049, 1064, 1072, 1127, 1138, 1168, 1192, 1215, 1254, 1258, 1297, 1317, 1377, 1389, 1406, 1425, 1456, 1481, 1522, 1555, 1582, 1655, 1672, 3022, 3064, 3188, 3206, 3219, 3253, 3266, 3308
Zero-point energy: 453 kJ/mol
Entropy at 298.15 K (vibrations below 60 cm^-1 counted as 60): 475.8 J/(mol K)
Rotational constants (GHz): 1.055, 0.235, 0.193

24
C11H8N2O2S
C -2.2796 0.1543 1.8734
C -1.4196 -0.5627 0.9791
C -0.4009 0.0819 0.3402
O 0.4827 -0.4883 -0.5244
C 0.3136 -1.8693 -0.7696
C 1.3759 -2.2698 -1.7264
C 2.3621 -1.5628 -2.3195
O 3.0596 -2.3817 -3.1097
N 2.4563 -3.6608 -2.9845
N 1.4933 -3.5627 -2.1836
C -0.1968 1.4799 0.5631
C 0.7710 2.2960 0.0104
S 0.6124 3.8855 0.5785
C -0.7258 3.5212 1.5547
C -1.0685 2.1839 1.4604
C -2.1247 1.4833 2.1190
H -3.0718 -0.3953 2.3620
H -1.5978 -1.6160 0.8282
H 0.4031 -2.4391 0.1589
H -0.6734 -2.0658 -1.1969
H 2.6639 -0.5345 -2.2717
H 1.5446 2.0305 -0.6879
H -1.1986 4.2860 2.1468
H -2.7811 2.0063 2.7993

CC(C)(C)c1c[nH]c2cc(C(=O)O)ccc12, C13H15NO2

Harmonic vibrations (cm^-1): 55, 56, 82, 119, 140, 195, 218, 236, 253, 268, 287, 310, 312, 345, 375, 382, 382, 433, 469, 476, 537, 564, 567, 610, 630, 654, 660, 760, 763, 789, 804, 829, 843, 848, 913, 941, 945, 954, 961, 976, 1032, 1054, 1057, 1097, 1126, 1160, 1190, 1210, 1247, 1248, 1265, 1294, 1328, 1358, 1380, 1394, 1399, 1400, 1428, 1436, 1485, 1490, 1492, 1496, 1508, 1510, 1525, 1544, 1588, 1608, 1672, 1787, 3027, 3030, 3034, 3103, 3104, 3106, 3110, 3120, 3123, 3200, 3202, 3224, 3262, 3693, 3782
Zero-point energy: 675 kJ/mol
Entropy at 298.15 K (vibrations below 60 cm^-1 counted as 60): 500.3 J/(mol K)
Rotational constants (GHz): 1.338, 0.279, 0.243

31
C13H15NO2
C 2.8458 -0.5916 2.0477
C 1.4175 -0.8322 1.5641
C 1.3042 -2.2818 1.0808
C 0.4619 -0.6057 2.7405
C 1.0773 0.1123 0.4386
C 1.8992 1.0669 -0.1023
N 1.2548 1.7421 -1.1118
C -0.0112 1.2348 -1.2482
C -1.0188 1.5978 -2.1317
C -2.2189 0.9068 -2.0505
C -3.2874 1.2977 -2.9943
O -3.1946 2.1714 -3.8224
O -4.4169 0.5709 -2.8500
C -2.4034 -0.1226 -1.1058
C -1.3928 -0.4739 -0.2330
C -0.1635 0.2052 -0.2886
H 2.9692 0.4249 2.4231
H 3.5676 -0.7567 1.2469
H 3.0812 -1.2802 2.8596
H 0.2996 -2.5089 0.7274
H 1.5411 -2.9687 1.8949
H 1.9978 -2.4673 0.2606
H 0.5534 0.4134 3.1163
H -0.5758 -0.7640 2.4510
H 0.6969 -1.2954 3.5528
H 2.9115 1.3235 0.1565
H 1.6457 2.4863 -1.6560
H -0.9010 2.3842 -2.8640
H -5.0301 0.9149 -3.5105
H -3.3510 -0.6374 -1.0728
H -1.5593 -1.2667 0.4813